# Geometry, calculated (isolated molecules, Å, at the energy minimum)

## CO[C@H]1CNC(=O)C1, C5H9NO2

Rotational constants (GHz): 4.801, 1.329, 1.085

17
CO[C@H]1CNC(=O)C1
H 2.5755 -0.4986 1.1787
H 0.0307 2.3268 -0.6332
C 2.2584 -1.0248 0.2736
H 3.1342 -1.3139 -0.2988
H -0.7177 -1.5225 -0.4028
C -2.0524 0.0198 0.2059
H -2.4685 1.8116 -0.7161
C -0.7521 -0.7510 0.3693
H 0.6234 0.7672 1.0523
N -1.7374 1.2040 -0.3921
H -0.7122 -1.2293 1.3433
C -0.3510 1.3212 -0.7933
O -3.1621 -0.3390 0.5326
H 1.7072 -1.9229 0.5627
O 1.4804 -0.1842 -0.5518
C 0.3350 0.2923 0.1071
H -0.1915 1.0431 -1.8374

## CON1C[C@H](Br)CC1=O, C5H8BrNO2

Rotational constants (GHz): 2.964, 0.516, 0.455

17
CON1C[C@H](Br)CC1=O
Br 1.4395 2.2311 -2.5040
H -1.4752 -0.7784 3.2513
N -0.2277 -0.0352 0.3948
O -1.1239 0.0332 1.4510
H -0.7442 -1.9050 2.0811
C -0.5470 -0.8648 -0.6654
C 0.2122 -0.3256 -1.8686
O -1.2817 -1.8188 -0.6160
H 0.9739 1.6627 0.7184
H 0.2569 -0.6359 2.8487
H 0.7617 -1.1059 -2.3861
C -0.7323 -0.8881 2.4671
H 2.0638 0.3896 -1.0007
H -0.4618 1.9472 -0.2952
C 1.0878 0.7720 -1.2805
H -0.5295 0.0873 -2.5534
C 0.3272 1.2346 -0.0427

## CON1C[C@H](C(C)(C)C)CC1=O, C9H17NO2

Rotational constants (GHz): 1.861, 0.538, 0.472

29
CON1C[C@H](C(C)(C)C)CC1=O
H 0.6817 1.8404 -4.7728
C -0.6246 -0.7610 1.4038
H 0.8111 -1.2758 -0.0810
C 1.4884 1.4152 -0.8716
C -1.5685 -1.8811 0.9667
O 2.2617 2.2975 -1.1619
H -1.0086 -2.7338 0.5788
H -0.8507 -0.6933 -1.6577
H 0.9391 1.4914 1.1558
N 0.5829 0.8298 -1.7325
H 2.2558 0.3663 0.8494
H -2.0517 0.0762 2.7811
H -2.1657 -2.2258 1.8116
C -0.4729 0.1181 -1.0401
C 0.2736 -1.2768 2.5275
H -2.1454 0.7902 1.1775
C -1.4561 0.4084 1.9301
H -1.2975 0.7971 -0.8051
C 1.3054 0.7287 0.4666
H 2.0776 1.5788 -3.6964
H -0.3289 -1.6224 3.3682
H 0.9404 -0.4954 2.8930
H -0.8329 1.2344 2.2717
H 1.0387 0.2004 -4.1668
O 0.1877 1.5566 -2.8482
H 0.8854 -2.1126 2.1839
H -2.2562 -1.5432 0.1905
C 0.2667 -0.3736 0.2125
C 1.0635 1.2652 -3.9345

## CON1C[C@H](C(N)=O)CC1=O, C6H10N2O3

Rotational constants (GHz): 2.451, 0.631, 0.561

21
CON1C[C@H](C(N)=O)CC1=O
C 0.5757 0.7682 -0.6000
H -0.4030 2.3853 0.5517
H 0.2409 -1.3243 -1.2012
H -0.0834 1.0362 -1.4261
C -2.4483 -2.2145 1.0029
H 1.5219 1.5458 -2.8851
C 0.4141 -0.7313 -0.3066
H -2.7179 -2.2758 -0.0514
C 2.0177 1.1063 -0.9261
C 0.0940 1.4301 0.6950
H 3.1992 1.6827 -2.4802
N 2.2620 1.4335 -2.2207
O -1.0571 -1.9385 1.1458
H -2.5983 -3.1763 1.4842
H 0.9375 1.5700 1.3728
O 2.8943 1.0532 -0.0867
O -1.5013 0.5314 2.3258
H 1.2823 -1.1208 0.2309
H -3.0388 -1.4505 1.5035
C -0.8282 0.4121 1.3319
N -0.7633 -0.7226 0.5397

## CON1C[C@H](C2CC2)CC1=O, C8H13NO2

Rotational constants (GHz): 2.575, 0.605, 0.516

24
CON1C[C@H](C2CC2)CC1=O
C 2.7132 1.4808 0.3693
C -0.5908 0.6904 0.4075
C 1.7164 0.9415 -0.6166
H -0.4882 0.9965 1.4460
H 1.4026 1.6176 -1.4028
H 0.0585 -0.4154 -2.1983
O -2.8960 0.0029 0.5473
O -2.1688 -1.9016 -1.3320
H 3.7635 0.8270 -1.4802
H 0.6223 -1.8608 -1.3637
H -4.4807 -0.6100 1.6173
H -2.9083 -0.9548 2.3874
C 3.1436 0.4795 -0.6686
C 0.6564 -0.0088 -0.1443
H 2.6333 1.1371 1.3904
H -3.4656 -1.9367 0.9991
C 0.0843 -0.9259 -1.2325
N -1.5833 -0.3570 0.2720
H 1.0716 -0.6291 0.6541
C -3.4619 -0.9459 1.4482
C -1.3564 -1.1648 -0.8257
H -0.8612 1.5639 -0.1955
H 3.0452 2.5012 0.2579
H 3.3502 -0.5274 -0.3362

## CON1C[C@H](F)CC1=O, C5H8FNO2

Rotational constants (GHz): 2.632, 1.312, 1.038

17
CON1C[C@H](F)CC1=O
C -0.2678 0.4259 -1.8514
H 0.2137 -0.0818 -2.6823
H 1.8806 0.1497 3.0840
F -1.1180 -1.7567 -1.4686
O 1.7670 1.2573 -0.7567
O 0.5396 0.5845 1.6536
C 0.7008 0.6923 -0.7130
H -1.5725 -1.0235 0.8335
H 2.4466 -0.1944 1.4297
C -1.2850 -0.1466 0.2588
C -1.3792 -0.4121 -1.2379
H 1.2598 -1.2799 2.2139
H -1.9032 0.7053 0.5557
C 1.6028 -0.2506 2.1137
H -0.6406 1.3882 -2.2021
N 0.1226 0.1482 0.4099
H -2.3671 -0.2059 -1.6408